Conformers, calculated (gas phase, atoms numbered as in the SMILES, hydrogens last, machine-learned potential, ±0.4 kJ/mol)

**CC(C)(C)c1nc(/N=C\[C@H]2CCCO2)c[nH]1**

conformer: shape, relative energy (kJ/mol)
1: C1-C2-C5-N6 58°; N6-C7-N8-C9 -4°; N8-C9-C10-C11 77°, 0.0
2: C1-C2-C5-N6 55°; N6-C7-N8-C9 -23°; N8-C9-C10-C11 94°, 0.0
3: C1-C2-C5-N6 -40°; N6-C7-N8-C9 -12°; N8-C9-C10-C11 88°, 0.5
4: C1-C2-C5-N6 -39°; N6-C7-N8-C9 0°; N8-C9-C10-C11 75°, 0.7

**C=C[C@H](OC/C=C/B(O)O)[S@@](C)=O**

1: C1-C2-C3-O4 -159°; C2-C3-O4-C5 130°; C3-O4-C5-C6 62°; O4-C5-C6-C7 -116°; C6-C7-B8-O9 146°; hydrogen bond O10-H···O13 1.90 Å, 0.0
2: C1-C2-C3-O4 -157°; C2-C3-O4-C5 152°; C3-O4-C5-C6 -71°; O4-C5-C6-C7 125°; C6-C7-B8-O9 16°, 26.0
3: C1-C2-C3-O4 -129°; C2-C3-O4-C5 165°; C3-O4-C5-C6 180°; O4-C5-C6-C7 133°; C6-C7-B8-O9 179°, 27.9
4: C1-C2-C3-O4 -137°; C2-C3-O4-C5 73°; C3-O4-C5-C6 69°; O4-C5-C6-C7 -124°; C6-C7-B8-O9 179°, 30.4
5: C1-C2-C3-O4 -141°; C2-C3-O4-C5 69°; C3-O4-C5-C6 178°; O4-C5-C6-C7 -130°; C6-C7-B8-O9 180°, 34.0